Vibrations of C#Cc1ccc(C(C)=O)nn1, C8H6N2O (calculated, gas phase, harmonic):

Harmonic vibrations (cm^-1): 59, 71, 122, 133, 199, 214, 330, 347, 382, 447, 524, 545, 566, 608, 646, 662, 671, 674, 791, 823, 875, 972, 1017, 1048, 1057, 1083, 1144, 1161, 1237, 1297, 1362, 1408, 1447, 1465, 1474, 1584, 1620, 1758, 2177, 3060, 3133, 3174, 3211, 3226, 3461
Zero-point energy: 318.6 kJ/mol
Entropy at 298.15 K (vibrations below 60 cm^-1 counted as 60): 412.4 J/(mol K)
Rotational constants (GHz): 3.760, 0.613, 0.529